## Conformers of CC(=O)CCO/C=C\Oc1ccccc1, computed (gas phase, atoms numbered as in the SMILES, hydrogens last, from a machine-learned potential, ±0.1 kcal/mol)

conformer: shape | ΔE (kcal/mol)
1: C1-C2-C4-C5 -117°; C2-C4-C5-O6 66°; C4-C5-O6-C7 -176°; C5-O6-C7-C8 163°; C7-C8-O9-C10 -59° | 0.00
2: C1-C2-C4-C5 -175°; C2-C4-C5-O6 176°; C4-C5-O6-C7 -79°; C5-O6-C7-C8 1°; C7-C8-O9-C10 -130° | 1.12
3: C1-C2-C4-C5 -124°; C2-C4-C5-O6 72°; C4-C5-O6-C7 -82°; C5-O6-C7-C8 141°; C7-C8-O9-C10 147° | 1.29
4: C1-C2-C4-C5 -106°; C2-C4-C5-O6 62°; C4-C5-O6-C7 75°; C5-O6-C7-C8 -148°; C7-C8-O9-C10 -148° | 1.29